Computed enthalpies of isomers (gas phase, 298.15 K)

C13H16 (±0.2 kcal/mol):

isomer,ΔH relative to the lowest isomer listed (kcal/mol)
C/C(=C\c1ccccc1)C1CCC1,0.0
C/C(=C/c1ccccc1)C1CCC1,0.4

C12H13F3N2O3S (±0.3 kcal/mol):

isomer,ΔH relative to the lowest isomer listed (kcal/mol)
C=C(F)c1scnc1OC(=O)[C@]1(C(F)F)NCC[C@H]1OC,0.0
C=C(F)c1scnc1OC(=O)[C@]1(C(F)F)NCC[C@@H]1OC,1.1

C8H9F3O3 (±0.2 kcal/mol):

isomer,ΔH relative to the lowest isomer listed (kcal/mol)
C=C/C=C(\COC)C(=O)OC(F)(F)F,0.0
C=C/C=C(/COC)C(=O)OC(F)(F)F,1.4

C14H15ClO (±0.3 kcal/mol):

isomer,ΔH relative to the lowest isomer listed (kcal/mol)
C=CC(C=C)OC/C=C/c1ccc(Cl)cc1,0.0
C=CC(C=C)OC/C=C\c1ccc(Cl)cc1,1.4

C12H16N2O2 (±0.3 kcal/mol):

isomer,ΔH relative to the lowest isomer listed (kcal/mol)
CCO[C@H]1Cc2ccncc2[C@H]1NC(C)=O,0.0
CCO[C@H]1Cc2ccncc2[C@@H]1NC(C)=O,0.2

C12H9NO4 (±0.7 kcal/mol):

isomer,ΔH relative to the lowest isomer listed (kcal/mol)
COC(=O)c1ccc2ccc(C(=O)O)nc2c1,0.0
CC(=O)Oc1ccc2ccc(C(=O)O)nc2c1,0.0
N#Cc1ccc([C@H]2COC(=O)[C@@H]2C(=O)O)cc1,12.5
N#Cc1ccc(CC(=O)OC(=O)CC=O)cc1,29.4
COC(=O)c1cccc2ccc([N+](=O)[O-])cc12,76.6
O=C(Cc1ccc([N+](=O)[O-])cc1)c1ccco1,101.8
O=[N+]([O-])c1ccc(-c2ccc([C@H]3CO3)o2)cc1,126.3
C#CC(=O)/C=C/[C@H](O)c1ccc([N+](=O)[O-])cc1,148.6

C14H20BF2N2O4P (±0.3 kcal/mol):

isomer,ΔH relative to the lowest isomer listed (kcal/mol)
C[P@](CC(F)F)OB(O)[C@H]1C[C@@H](/C=N\O)c2ccccc2OCN1,0.0
C[P@](CC(F)F)OB(O)[C@@H]1C[C@H](/C=N/O)c2ccccc2OCN1,1.1
C[P@](CC(F)F)OB(O)[C@H]1C[C@H](/C=N\O)c2ccccc2OCN1,4.2
C[P@](CC(F)F)OB(O)[C@H]1C[C@H](/C=N/O)c2ccccc2OCN1,4.4

C18H37N3OSSi (±0.3 kcal/mol):

isomer,ΔH relative to the lowest isomer listed (kcal/mol)
CS[C@H]1C[C@@H](C=O)[C@H](N)C[C@H](NC[C@H]2CCCN2)C[C@@H]1[Si](C)(C)C,0.0
CS[C@H]1C[C@H](C=O)[C@@H](N)C[C@@H](NC[C@@H]2CCCN2)C[C@@H]1[Si](C)(C)C,1.6
CS[C@H]1C[C@@H](C=O)[C@H](N)C[C@@H](NC[C@H]2CCCN2)C[C@@H]1[Si](C)(C)C,1.8
CS[C@H]1C[C@H](C=O)[C@@H](N)C[C@@H](NC[C@@H]2CCCN2)C[C@H]1[Si](C)(C)C,3.7